Bond strengths (calculated, isolated molecules, 298.15 K, machine-learned potential, ±0.02 eV)

CS(=O)(=O)CC(=O)C=CCS

| bond | radicals formed | bond dissociation enthalpy (eV) |
| --- | --- | --- |
| C-H | CS(=O)(=O)CC(=O)C=[C]CS + [H] (hydrogen atom) | 4.642 |
| C-H | CS(=O)(=O)CC(=O)[C]=CCS + [H] (hydrogen atom) | 4.638 |
| C-H | [CH2]S(=O)(=O)CC(=O)C=CCS + [H] (hydrogen atom) | 4.525 |
| C-C | CS(=O)(=O)C[C]=O + [CH]=CCS | 4.328 |
| C-H | CS(=O)(=O)[CH]C(=O)C=CCS + [H] (hydrogen atom) | 4.306 |
| C-C | [CH]=CC(=O)CS(C)(=O)=O + [CH2]S | 4.150 |
| S-H | CS(=O)(=O)CC(=O)C=CC[S] + [H] (hydrogen atom) | 3.795 |
| C-C | [CH2]S(C)(=O)=O + O=[C]C=CCS | 3.700 |
| C-H | CS(=O)(=O)CC(=O)C=C[CH]S + [H] (hydrogen atom) | 3.371 |
| C-S | [CH3] (methyl radical) + O=C(C=CCS)C[S](=O)=O | 3.216 |
| C-S | C[S](=O)=O + [CH2]C(=O)C=CCS | 2.836 |
| C-S | [CH2]C=CC(=O)CS(C)(=O)=O + [SH] (sulfanyl radical) | 2.464 |

CS(=O)(=O)CC(=O)C=CC[N+](=O)[O-]

| bond | radicals formed | bond dissociation enthalpy (eV) |
| --- | --- | --- |
| C-H | CS(=O)(=O)CC(=O)C=[C]C[N+](=O)[O-] + [H] (hydrogen atom) | 4.808 |
| C-H | CS(=O)(=O)CC(=O)[C]=CC[N+](=O)[O-] + [H] (hydrogen atom) | 4.781 |
| C-H | [CH2]S(=O)(=O)CC(=O)C=CC[N+](=O)[O-] + [H] (hydrogen atom) | 4.540 |
| C-C | [CH]=CC(=O)CS(C)(=O)=O + [CH2][N+](=O)[O-] | 4.327 |
| C-H | CS(=O)(=O)[CH]C(=O)C=CC[N+](=O)[O-] + [H] (hydrogen atom) | 4.304 |
| C-C | CS(=O)(=O)C[C]=O + [CH]=CC[N+](=O)[O-] | 4.280 |
| C-C | [CH2]S(C)(=O)=O + O=[C]C=CC[N+](=O)[O-] | 3.734 |
| C-H | CS(=O)(=O)CC(=O)C=C[CH][N+](=O)[O-] + [H] (hydrogen atom) | 3.608 |
| C-S | [CH3] (methyl radical) + O=C(C=CC[N+](=O)[O-])C[S](=O)=O | 3.227 |
| C-S | C[S](=O)=O + [CH2]C(=O)C=CC[N+](=O)[O-] | 2.780 |
| C-N | [CH2]C=CC(=O)CS(C)(=O)=O + O=[N+][O-] | 1.771 |

CS(=O)(=O)CC=CC(=O)CBr

| bond | radicals formed | bond dissociation enthalpy (eV) |
| --- | --- | --- |
| C-H | CS(=O)(=O)C[C]=CC(=O)CBr + [H] (hydrogen atom) | 4.730 |
| C-H | CS(=O)(=O)CC=[C]C(=O)CBr + [H] (hydrogen atom) | 4.711 |
| C-C | [CH2]S(C)(=O)=O + [CH]=CC(=O)CBr | 4.535 |
| C-H | [CH2]S(=O)(=O)CC=CC(=O)CBr + [H] (hydrogen atom) | 4.533 |
| C-C | [CH]=CCS(C)(=O)=O + O=[C]CBr | 4.141 |
| C-H | CS(=O)(=O)CC=CC(=O)[CH]Br + [H] (hydrogen atom) | 4.010 |
| C-H | CS(=O)(=O)[CH]C=CC(=O)CBr + [H] (hydrogen atom) | 3.750 |
| C-C | CS(=O)(=O)CC=C[C]=O + [CH2]Br | 3.546 |
| C-S | [CH3] (methyl radical) + O=C(C=CC[S](=O)=O)CBr | 3.177 |
| C-Br | [CH2]C(=O)C=CCS(C)(=O)=O + [Br] (bromine atom) | 2.681 |
| C-S | C[S](=O)=O + [CH2]C=CC(=O)CBr | 2.337 |

CS(=O)(=O)CC=CC(=O)CC#N

| bond | radicals formed | bond dissociation enthalpy (eV) |
| --- | --- | --- |
| C-C | [CH2]C(=O)C=CCS(C)(=O)=O + [C]#N | 4.847 |
| C-H | CS(=O)(=O)CC=[C]C(=O)CC#N + [H] (hydrogen atom) | 4.756 |
| C-H | CS(=O)(=O)C[C]=CC(=O)CC#N + [H] (hydrogen atom) | 4.692 |
| C-H | [CH2]S(=O)(=O)CC=CC(=O)CC#N + [H] (hydrogen atom) | 4.545 |
| C-C | [CH2]S(C)(=O)=O + [CH]=CC(=O)CC#N | 4.540 |
| C-C | [CH]=CCS(C)(=O)=O + N#CC[C]=O | 4.274 |
| C-H | CS(=O)(=O)CC=CC(=O)[CH]C#N + [H] (hydrogen atom) | 3.896 |
| C-H | CS(=O)(=O)[CH]C=CC(=O)CC#N + [H] (hydrogen atom) | 3.750 |
| C-C | CS(=O)(=O)CC=C[C]=O + [CH2]C#N | 3.266 |
| C-S | [CH3] (methyl radical) + N#CCC(=O)C=CC[S](=O)=O | 3.198 |
| C-S | C[S](=O)=O + [CH2]C=CC(=O)CC#N | 2.326 |